Proton affinities, computed (gas phase, 298.15 K, ±2 kJ/mol)

CC(=O)OC1C(=O)NC(=O)C1[N+](=O)[O-]

ion formed,atom,proton affinity (kJ/mol)
CC(=O)OC1C(=[OH+])NC(=O)C1[N+](=O)[O-],O,803.6
CC(=[OH+])OC1C(=O)NC(=O)C1[N+](=O)[O-],O,801.6
CC(=O)OC1C(=O)NC(=[OH+])C1[N+](=O)[O-],O,799.5

CC(=O)OC1C(=O)NC(=O)C1c1ccncc1

ion formed,atom,proton affinity (kJ/mol)
CC(=O)OC1C(=O)NC(=O)C1c1cc[nH+]cc1,N,939.0
CC(=O)OC1C(=[OH+])NC(=O)C1c1ccncc1,O,846.8
CC(=O)OC1C(=O)NC(=[OH+])C1c1ccncc1,O,830.6

CC(C)(C)C1C(=O)NC(=O)C1C1CC1

ion formed,atom,proton affinity (kJ/mol)
CC(C)(C)C1C(=O)NC(=[OH+])C1C1CC1,O,858.8
CC(C)(C)C1C(=[OH+])NC(=O)C1C1CC1,O,853.2

CC(C)(C)C1CC(=O)NC1=O

ion formed,atom,proton affinity (kJ/mol)
CC(C)(C)C1CC(=O)NC1=[OH+],O,840.9
CC(C)(C)C1CC(=[OH+])NC1=O,O,836.9

CC(C)C1CC(=O)NC1=O

ion formed,atom,proton affinity (kJ/mol)
CC(C)C1CC(=O)NC1=[OH+],O,835.2
CC(C)C1CC(=[OH+])NC1=O,O,833.2

CC1CC(=O)NC1=O

ion formed,atom,proton affinity (kJ/mol)
CC1CC(=[OH+])NC1=O,O,825.0
CC1CC(=O)NC1=[OH+],O,825.0

CCC1C(=O)NC(=O)C1C(F)F

ion formed,atom,proton affinity (kJ/mol)
CCC1C(=[OH+])NC(=O)C1C(F)F,O,816.3
CCC1C(=O)NC(=[OH+])C1C(F)F,O,810.9

CCC1C(=O)NC(=O)C1C(N)=O

ion formed,atom,proton affinity (kJ/mol)
CCC1C(=O)NC(=O)C1C(N)=[OH+],O,867.3
CCC1C(=O)NC(=[OH+])C1C(N)=O,O,857.8
CCC1C(=[OH+])NC(=O)C1C(N)=O,O,826.7

CN(C)C1C(=O)NC(=O)C1N

ion formed,atom,proton affinity (kJ/mol)
C[NH+](C)C1C(=O)NC(=O)C1N,N,942.9
CN(C)C1C(=O)NC(=O)C1[NH3+],N,910.8
CN(C)C1C(=[OH+])NC(=O)C1N,O,857.4
CN(C)C1C(=O)NC(=[OH+])C1N,O,857.0

COC(=O)C1C(=O)NC(=O)C1C(=O)O

ion formed,atom,proton affinity (kJ/mol)
COC(=[OH+])C1C(=O)NC(=O)C1C(=O)O,O,846.6
COC(=O)C1C(=O)NC(=O)C1C(O)=[OH+],O,841.6
COC(=O)C1C(=[OH+])NC(=O)C1C(=O)O,O,840.1
COC(=O)C1C(=O)NC(=[OH+])C1C(=O)O,O,826.0

COC(=O)C1C(=O)NC(=O)C1CN

ion formed,atom,proton affinity (kJ/mol)
COC(=O)C1C(=O)NC(=O)C1C[NH3+],N,939.7
COC(=O)C1C(=[OH+])NC(=O)C1CN,O,874.2

COC(=O)C1C(=O)NC(=O)C1c1ccc(C)cc1

ion formed,atom,proton affinity (kJ/mol)
COC(=O)C1C(=[OH+])NC(=O)C1c1ccc(C)cc1,O,867.6
COC(=[OH+])C1C(=O)NC(=O)C1c1ccc(C)cc1,O,858.7
COC(=O)C1C(=O)NC(=[OH+])C1c1ccc(C)cc1,O,853.5